Calculated bonds broken and formed (gas phase, 298.15 K, bond dissociation enthalpies in kJ/mol, from a machine-learned potential, ±2 kJ/mol)

CS(=O)(=O)c1cccc(NCF)c1 + F (hydrogen fluoride) -> FF (fluorine) + CNc1cccc(S(C)(=O)=O)c1: ΔH 481.8 kJ/mol
  broken: F-C in CS(=O)(=O)c1cccc(NCF)c1 456.6, F-H in F (hydrogen fluoride) 570.3
  formed: F-F in FF (fluorine) 160.4, C-H in CNc1cccc(S(C)(=O)=O)c1 384.7

CSCNc1cccc(-c2ccccc2)c1 + Cl (hydrogen chloride) -> CSC(Cl)Nc1cccc(-c2ccccc2)c1 + [H][H] (hydrogen): ΔH 53.4 kJ/mol
  broken: C-H in CSCNc1cccc(-c2ccccc2)c1 367.4, Cl-H in Cl (hydrogen chloride) 431.1
  formed: C-Cl in CSC(Cl)Nc1cccc(-c2ccccc2)c1 309.7, H-H in [H][H] (hydrogen) 435.4

CSCNc1cccc(C=O)c1 + N (ammonia) -> CSCNN + O=Cc1ccccc1 (benzaldehyde): ΔH 122.2 kJ/mol
  broken: N-C in CSCNc1cccc(C=O)c1 423.6, N-H in N (ammonia) 448.6
  formed: N-N in CSCNN 277.7, C-H in O=Cc1ccccc1 (benzaldehyde) 472.3